## Bonds broken and formed, calculated (gas phase, 298.15 K, bond dissociation enthalpies in kJ/mol, from a machine-learned potential, ±2 kJ/mol)

CC(C=O)CCN(C)C + C (methane) → CC(C)CCN(C)C + C=O (formaldehyde); broken C-C in CC(C=O)CCN(C)C 348.9, C-H in C (methane) 438.0; formed C-C in CC(C)CCN(C)C 369.4, C-H in C=O (formaldehyde) 368.5; ΔH 786.9 - 737.9 = 49.0 kJ/mol

CC(C=[N+]=[N-])CCC(C)(C)C + CCl (chloromethane) → CC(C)(C)C (neopentane) + CC(C=[N+]=[N-])CCCl; broken C-C in CC(C=[N+]=[N-])CCC(C)(C)C 361.1, C-Cl in CCl (chloromethane) 349.7; formed C-C in CC(C)(C)C (neopentane) 366.4, C-Cl in CC(C=[N+]=[N-])CCCl 357.6; ΔH 710.8 - 724.0 = -13.2 kJ/mol